Calculated electron affinities of radicals (isolated molecules, 298.15 K, machine-learned potential, ±3 kJ/mol):

radical: anion | electron affinity (kJ/mol)
CC(=O)Oc1cccc(C(=O)N[CH]C=O)c1: CC(=O)Oc1cccc(C(=O)N[CH-]C=O)c1 | 201
[CH2]C(=O)Oc1cccc(C(=O)NCC=O)c1: [CH2-]C(=O)Oc1cccc(C(=O)NCC=O)c1 | 238
CC(=O)Oc1cccc(C(=O)[N]CC=O)c1: CC(=O)Oc1cccc(C(=O)[N-]CC=O)c1 | 337